Conformers, calculated (isolated molecules, atoms numbered as in the SMILES, hydrogens last, ±0.4 kJ/mol):

COC(=O)c1ccc2ncsc2c1:

| conformer | shape | relative energy (kJ/mol) |
| --- | --- | --- |
| 1 | C1-O2-C3-O4 0°; O2-C3-C5-C6 1° | 0.00 |
| 2 | C1-O2-C3-O4 0°; O2-C3-C5-C6 180° | 0.08 |

COC(=O)c1ccc2nncc(Cl)c2c1:

| conformer | shape | relative energy (kJ/mol) |
| --- | --- | --- |
| 1 | C1-O2-C3-O4 0°; O2-C3-C5-C6 180° | 0.00 |
| 2 | C1-O2-C3-O4 0°; O2-C3-C5-C6 -1° | 1.06 |